Bond strengths (computed, gas phase, 298.15 K, ±2 kJ/mol):

**C[Si](C)(C)C(Br)Cc1ccncc1**

bond: radicals formed; bond dissociation enthalpy (kJ/mol)
C-Br: C[Si](C)(C)[CH]Cc1ccncc1 + [Br]; 289
C-C: C[Si](C)(C)[CH]Br + [CH2]c1ccncc1; 308
C-H: C[Si](C)(C)C(Br)[CH]c1ccncc1 + [H]; 361
C-Si: C[Si](C)C + Br[CH]Cc1ccncc1; 376
C-Si: [CH3] + C[Si](C)C(Br)Cc1ccncc1; 386
C-H: C[Si](C)(C)[C](Br)Cc1ccncc1 + [H]; 391
C-C: [CH2]C(Br)[Si](C)(C)C + [c]1ccncc1; 416
C-H: [CH2][Si](C)(C)C(Br)Cc1ccncc1 + [H]; 424
C-H: C[Si](C)(C)C(Br)Cc1c[c]ncc1 + [H]; 449
C-H: C[Si](C)(C)C(Br)Cc1[c]cncc1 + [H]; 472

**C[Si](C)(C)CCBr**

C-Br: [CH2]C[Si](C)(C)C + [Br]; 290
C-C: [CH2][Si](C)(C)C + [CH2]Br; 367
C-Si: C[Si](C)C + [CH2]CBr; 371
C-Si: [CH3] + C[Si](C)CCBr; 389
C-H: C[Si](C)(C)[CH]CBr + [H]; 400
C-H: C[Si](C)(C)C[CH]Br + [H]; 405
C-H: [CH2][Si](C)(C)CCBr + [H]; 424

**Cc1ccc(C(Br)CC#N)cc1**

C-Br: Cc1ccc([CH]CC#N)cc1 + [Br]; 244
C-C: Cc1ccc([CH]Br)cc1 + [CH2]C#N; 292
C-H: Cc1ccc([C](Br)CC#N)cc1 + [H]; 372
C-H: [CH2]c1ccc(C(Br)CC#N)cc1 + [H]; 375
C-H: Cc1ccc(C(Br)[CH]C#N)cc1 + [H]; 388
C-C: Cc1cc[c]cc1 + N#CC[CH]Br; 431
C-C: [CH3] + N#CCC(Br)c1cc[c]cc1; 435
C-H: Cc1c[c]c(C(Br)CC#N)cc1 + [H]; 470
C-H: Cc1[c]cc(C(Br)CC#N)cc1 + [H]; 473
C-C: [CH2]C(Br)c1ccc(C)cc1 + [C]#N; 490

**Clc1ccc(CCBr)cc1**

C-Br: [CH2]Cc1ccc(Cl)cc1 + [Br]; 299
C-C: [CH2]c1ccc(Cl)cc1 + [CH2]Br; 324
C-H: Clc1ccc([CH]CBr)cc1 + [H]; 362
C-Cl: [Cl] + BrCCc1cc[c]cc1; 406
C-H: Clc1ccc(C[CH]Br)cc1 + [H]; 415
C-C: Clc1cc[c]cc1 + [CH2]CBr; 424
C-H: Clc1c[c]c(CCBr)cc1 + [H]; 472
C-H: Clc1[c]cc(CCBr)cc1 + [H]; 479

**FC(F)(F)c1ccc(C(Br)CCCl)cc1**

C-Br: FC(F)(F)c1ccc([CH]CCCl)cc1 + [Br]; 248
C-C: FC(F)(F)c1ccc([CH]Br)cc1 + [CH2]CCl; 327
C-Cl: [CH2]CC(Br)c1ccc(C(F)(F)F)cc1 + [Cl]; 357
C-C: [CH2]C(Br)c1ccc(C(F)(F)F)cc1 + [CH2]Cl; 365
C-H: FC(F)(F)c1ccc([C](Br)CCCl)cc1 + [H]; 370
C-H: FC(F)(F)c1ccc(C(Br)[CH]CCl)cc1 + [H]; 408
C-H: FC(F)(F)c1ccc(C(Br)C[CH]Cl)cc1 + [H]; 410
C-C: FC(F)(F)c1cc[c]cc1 + ClCC[CH]Br; 428
C-C: F[C](F)F + ClCCC(Br)c1cc[c]cc1; 462
C-H: FC(F)(F)c1c[c]c(C(Br)CCCl)cc1 + [H]; 474
C-H: FC(F)(F)c1[c]cc(C(Br)CCCl)cc1 + [H]; 478
C-F: [F] + F[C](F)c1ccc(C(Br)CCCl)cc1; 496

**FC(F)(F)c1ccc(CC(Br)c2cccs2)cc1**

C-Br: FC(F)(F)c1ccc(C[CH]c2cccs2)cc1 + [Br]; 234
C-C: [CH2]c1ccc(C(F)(F)F)cc1 + Br[CH]c1cccs1; 271
C-H: FC(F)(F)c1ccc(C[C](Br)c2cccs2)cc1 + [H]; 355
C-H: FC(F)(F)c1ccc([CH]C(Br)c2cccs2)cc1 + [H]; 370
C-C: FC(F)(F)c1cc[c]cc1 + [CH2]C(Br)c1cccs1; 428
C-C: FC(F)(F)c1ccc(C[CH]Br)cc1 + [c]1cccs1; 450
C-C: F[C](F)F + BrC(Cc1cc[c]cc1)c1cccs1; 464
C-H: FC(F)(F)c1c[c]c(CC(Br)c2cccs2)cc1 + [H]; 475
C-H: FC(F)(F)c1[c]cc(CC(Br)c2cccs2)cc1 + [H]; 477
C-H: FC(F)(F)c1ccc(CC(Br)c2c[c]cs2)cc1 + [H]; 485
C-H: FC(F)(F)c1ccc(CC(Br)c2[c]ccs2)cc1 + [H]; 485
C-H: FC(F)(F)c1ccc(CC(Br)c2cc[c]s2)cc1 + [H]; 492
C-F: [F] + F[C](F)c1ccc(CC(Br)c2cccs2)cc1; 499

**FC(F)(F)c1ccc(CC(S)Br)cc1**

C-Br: FC(F)(F)c1ccc(C[CH]S)cc1 + [Br]; 262
C-C: [CH2]c1ccc(C(F)(F)F)cc1 + S[CH]Br; 302
C-S: FC(F)(F)c1ccc(C[CH]Br)cc1 + [SH]; 302
S-H: FC(F)(F)c1ccc(CC([S])Br)cc1 + [H]; 365
C-H: FC(F)(F)c1ccc([CH]C(S)Br)cc1 + [H]; 371
C-H: FC(F)(F)c1ccc(C[C](S)Br)cc1 + [H]; 388
C-C: FC(F)(F)c1cc[c]cc1 + [CH2]C(S)Br; 426
C-C: F[C](F)F + SC(Br)Cc1cc[c]cc1; 463
C-H: FC(F)(F)c1c[c]c(CC(S)Br)cc1 + [H]; 473
C-H: FC(F)(F)c1[c]cc(CC(S)Br)cc1 + [H]; 478
C-F: [F] + F[C](F)c1ccc(CC(S)Br)cc1; 498

**Fc1ccc(C(Br)Cc2cccs2)cc1**

C-Br: Fc1ccc([CH]Cc2cccs2)cc1 + [Br]; 253
C-C: Fc1ccc([CH]Br)cc1 + [CH2]c1cccs1; 270
C-H: Fc1ccc(C(Br)[CH]c2cccs2)cc1 + [H]; 357
C-H: Fc1ccc([C](Br)Cc2cccs2)cc1 + [H]; 373
C-C: Fc1cc[c]cc1 + Br[CH]Cc1cccs1; 435
C-C: [CH2]C(Br)c1ccc(F)cc1 + [c]1cccs1; 447
C-H: Fc1c[c]c(C(Br)Cc2cccs2)cc1 + [H]; 474
C-H: Fc1[c]cc(C(Br)Cc2cccs2)cc1 + [H]; 482
C-H: Fc1ccc(C(Br)Cc2[c]ccs2)cc1 + [H]; 483
C-H: Fc1ccc(C(Br)Cc2c[c]cs2)cc1 + [H]; 483
C-H: Fc1ccc(C(Br)Cc2cc[c]s2)cc1 + [H]; 493
C-F: [F] + BrC(Cc1cccs1)c1cc[c]cc1; 530